Molecules relaxed and distorted, computed positions (Å). Atoms in the order of the SMILES, hydrogens last

C#CC/C(C)=N/C

203.3 kcal/mol higher:
16
positions
C -0.882 -0.044 3.204
C -0.428 -0.372 2.304
C 0.693 -1.141 1.128
C 0.189 -0.275 -0.316
C -1.157 -0.195 -0.516
N 1.275 0.156 -0.849
C 1.030 0.973 -2.024
H -1.284 0.351 4.034
H 0.108 -2.072 0.857
H 1.600 -1.202 1.112
H -1.338 0.995 -0.291
H -1.305 -0.064 -1.629
H -1.686 -0.598 -0.094
H 0.299 1.898 -1.814
H 1.895 1.568 -2.143
H 0.857 0.416 -2.839

Relaxed:
16
positions
C -0.733 -0.162 3.185
C -0.162 -0.599 2.218
C 0.517 -1.107 1.026
C 0.267 -0.243 -0.189
C -1.168 0.019 -0.564
N 1.285 0.192 -0.815
C 1.055 1.009 -1.996
H -1.222 0.217 4.047
H 0.158 -2.119 0.822
H 1.591 -1.158 1.191
H -1.430 1.058 -0.360
H -1.327 -0.157 -1.628
H -1.844 -0.612 0.006
H 0.324 1.801 -1.821
H 1.995 1.464 -2.296
H 0.696 0.394 -2.825

C=CN[C@H](O)C=C

Relaxed:
16
positions
C 1.810 -0.284 1.831
C 1.576 0.726 0.980
N 0.440 0.919 0.207
C -0.468 -0.182 0.009
O 0.112 -1.264 -0.695
C -1.666 0.305 -0.744
C -2.052 -0.174 -1.923
H 2.714 -0.277 2.417
H 1.113 -1.093 1.995
H 2.310 1.513 0.871
H 0.595 1.459 -0.629
H -0.778 -0.516 1.005
H 0.930 -1.490 -0.244
H -2.209 1.109 -0.260
H -1.510 -0.977 -2.398
H -2.921 0.228 -2.423

32.3 kcal/mol higher:
16
positions
C 1.875 -0.223 1.804
C 1.651 0.730 1.031
N 0.407 0.872 0.224
C -0.419 -0.114 -0.066
O 0.093 -1.317 -0.690
C -1.636 0.339 -0.776
C -2.107 -0.195 -1.918
H 2.708 -0.364 2.426
H 1.100 -1.104 1.952
H 2.266 1.558 0.925
H 0.562 1.482 -0.680
H -0.767 -0.462 1.005
H 0.916 -1.469 -0.250
H -2.222 1.096 -0.312
H -1.475 -0.968 -2.432
H -2.955 0.230 -2.376